Computed positions (nm) and forces (kJ/mol/nm, ±9), a distorted molecule. Atoms in the order of the SMILES, hydrogens last

# C=C(C)CNC(=O)[C@@H](N)C(N)=O

Energy above the relaxed shape: 46.8 kJ/mol

{"atoms": ["C", "C", "C", "C", "N", "C", "O", "C", "N", "C", "N", "O", "H", "H", "H", "H", "H", "H", "H", "H", "H", "H", "H", "H", "H"],
 "positions": [[-0.2836, 0.0288, 0.2328], [-0.1983, 0.0569, 0.1323], [-0.2327, 0.0582, -0.0101], [-0.0512, 0.0977, 0.1644], [0.046, 0.0137, 0.1034], [0.108, 0.0547, -0.0067], [0.1051, 0.1581, -0.0617], [0.2043, -0.0573, -0.0622], [0.2056, -0.1794, 0.0149], [0.1584, -0.0923, -0.2071], [0.1417, 0.0132, -0.2879], [0.1482, -0.2095, -0.2431], [-0.2521, 0.0275, 0.336], [-0.3853, 0.0031, 0.2109], [-0.1727, -0.0178, -0.0658], [-0.2111, 0.1539, -0.0586], [-0.3407, 0.0307, -0.0245], [-0.0345, 0.2008, 0.133], [-0.0386, 0.0973, 0.2748], [0.0572, -0.0811, 0.132], [0.2995, -0.0074, -0.0755], [0.1897, -0.2545, -0.0442], [0.2954, -0.1914, 0.0586], [0.104, -0.0098, -0.3805], [0.1314, 0.1011, -0.2487]],
 "forces": [[715.0, 73.0, -782.0], [1112.0, 468.0, 1570.0], [-960.0, -990.0, -1319.0], [-1634.0, 157.0, 1397.0], [-663.0, 1053.0, 53.0], [2066.0, -5060.0, 983.0], [-720.0, 4027.0, -1461.0], [-1240.0, -9.0, -795.0], [598.0, 1960.0, 1553.0], [454.0, -826.0, 406.0], [-303.0, -2101.0, -1976.0], [-52.0, 830.0, 264.0], [58.0, 58.0, 37.0], [-368.0, -59.0, -9.0], [-348.0, 452.0, 354.0], [-102.0, -37.0, 172.0], [969.0, 364.0, 12.0], [42.0, -123.0, -223.0], [-42.0, -109.0, -570.0], [267.0, -556.0, -70.0], [347.0, -25.0, 213.0], [-359.0, -1666.0, -1426.0], [50.0, -112.0, 135.0], [327.0, 411.0, 775.0], [-214.0, 1819.0, 704.0]]}

Bond to hydrogen, length, relaxed length, force on H away from its neighbour:
C1–H13 0.1079 0.1081 52
C1–H14 0.1072 0.1082 365
C3–H15 0.1117 0.1092 -671
C3–H16 0.1094 0.1091 -129
C3–H17 0.1124 0.1088 -1022
C4–H18 0.1091 0.1091 -46
C4–H19 0.1111 0.1089 -571
N5–H20 0.0997 0.1010 539
C8–H21 0.1083 0.1092 267
N9–H22 0.0969 0.1015 2220
N9–H23 0.1006 0.1008 117
N11–H24 0.1026 0.1004 -912
N11–H25 0.0968 0.1011 1960